**Electron affinities of radicals (calculated, gas phase, 298.15 K, from a machine-learned potential, ±2 kJ/mol)**

radical	anion	electron affinity (kJ/mol)
CN(C)CC(O)CC[NH]	CN(C)CC(O)CC[NH-]	76
CN(C)CC(O)[CH]C(N)=O	CN(C)CC(O)[CH-]C(N)=O	182
CN(C)CC([O])CC(C)(C)C	CN(C)CC([O-])CC(C)(C)C	199
CN(C)CC([O])Cc1ccccc1	CN(C)CC([O-])Cc1ccccc1	204
CN(C)CC([O])CCN	CN(C)CC([O-])CCN	219
CN(C)CC(O)[CH]S(C)(=O)=O	CN(C)CC(O)[CH-]S(C)(=O)=O	225
[CH2]S(=O)(=O)CC(O)CN(C)C	[CH2-]S(=O)(=O)CC(O)CN(C)C	237
CN(C)CC([O])CS(C)(=O)=O	CN(C)CC([O-])CS(C)(=O)=O	254
CN(C)CC([O])C[N+](=O)[O-]	CN(C)CC([O-])C[N+](=O)[O-]	256
CN(C)CC([O])CC(N)=O	CN(C)CC([O-])CC(N)=O	274
CN(C)CC(O)CC([NH])=O	CN(C)CC(O)CC([NH-])=O	312